**Geometry and vibrations (computed, isolated molecules, Å, at the energy minimum)**

C=C(C)/C=N/C(=O)CC#N, C7H8N2O:

18
C=C(C)/C=N/C(=O)CC#N
C 0.5628 2.5147 -1.3936
C 0.2349 1.2226 -1.2523
C -0.5149 0.4291 -2.2736
C 0.6301 0.5559 -0.0180
N 0.3483 -0.6728 0.2005
C 0.8184 -1.2284 1.3976
O 1.9547 -1.1509 1.7927
C -0.2271 -2.0655 2.1220
C -1.5175 -1.3878 2.2107
N -2.5276 -0.8324 2.2919
H 1.1020 3.0386 -0.6161
H 0.3004 3.0694 -2.2829
H 0.0698 -0.4326 -2.5924
H -0.7487 1.0421 -3.1404
H -1.4399 0.0439 -1.8469
H 1.1689 1.1505 0.7232
H 0.1437 -2.3038 3.1150
H -0.3582 -2.9925 1.5627

Vibrational wavenumbers, cm⁻¹: 28, 40, 86, 127, 148, 176, 200, 259, 343, 351, 419, 466, 491, 558, 609, 690, 743, 855, 894, 951, 959, 974, 1000, 1014, 1057, 1074, 1197, 1259, 1310, 1346, 1387, 1426, 1455, 1458, 1483, 1500, 1663, 1685, 1768, 2304, 3050, 3070, 3073, 3119, 3143, 3146, 3150, 3244
Zero-point energy: 3.766 eV
Entropy at 298.15 K (vibrations below 60 cm^-1 counted as 60): 429.7 J/(mol K)
Rotational constants (GHz): 1.989, 0.794, 0.653

OC[C@H]1O[C@@H]1C1CC1, C6H10O2:

18
OC[C@H]1O[C@@H]1C1CC1
O 0.2420 -1.7046 -2.5835
C -0.6899 -0.6608 -2.4170
C -0.6618 -0.0996 -1.0215
O -0.4935 -1.0908 0.0044
C 0.5433 -0.1102 -0.1983
C 0.7477 0.8506 0.9196
C -0.3680 1.1245 1.8819
C 0.8242 0.3211 2.3240
H 0.1338 -2.2830 -1.8216
H -1.7058 -1.0042 -2.6387
H -0.4358 0.1197 -3.1336
H -1.4200 0.6433 -0.7939
H 1.4407 -0.5288 -0.6400
H 1.4032 1.6761 0.6763
H -1.2880 0.5794 1.7324
H -0.4741 2.1304 2.2572
H 0.6729 -0.7402 2.4510
H 1.5289 0.7771 3.0014

Vibrational wavenumbers, cm⁻¹: 86, 116, 143, 215, 235, 312, 431, 452, 590, 645, 757, 792, 824, 848, 886, 924, 966, 1006, 1050, 1058, 1089, 1110, 1124, 1134, 1152, 1167, 1208, 1219, 1234, 1281, 1340, 1381, 1414, 1440, 1465, 1512, 1514, 1518, 3010, 3094, 3131, 3146, 3148, 3152, 3168, 3237, 3250, 3791
Zero-point energy: 4.201 eV
Entropy at 298.15 K (vibrations below 60 cm^-1 counted as 60): 366.9 J/(mol K)
Rotational constants (GHz): 6.159, 1.111, 1.074

C=C[C@H]1SC[C@H](C)[C@H]2OOC[C@]12[N+](=O)[O-], C9H13NO4S:

28
C=C[C@H]1SC[C@H](C)[C@H]2OOC[C@]12[N+](=O)[O-]
C -2.1509 -2.8951 1.0135
C -1.8428 -2.0659 0.0179
C -0.6033 -1.2269 0.0366
S 0.3971 -1.6008 -1.4412
C 1.8508 -0.5818 -1.0701
C 1.5741 0.9049 -0.8196
C 2.8601 1.6154 -0.4151
C 0.5615 0.9701 0.3055
O 0.2055 2.2711 0.7139
O -0.7218 1.9577 1.8079
C -1.5185 0.8497 1.3468
C -0.7899 0.2917 0.1214
N -1.5562 0.7842 -1.1001
O -2.7090 0.3850 -1.1827
O -1.0229 1.5323 -1.8941
H -3.0450 -3.4998 0.9779
H -1.5174 -2.9929 1.8856
H -2.4838 -1.9843 -0.8486
H -0.0207 -1.4977 0.9213
H 2.3672 -1.0131 -0.2087
H 2.5017 -0.6965 -1.9363
H 1.1665 1.3539 -1.7191
H 3.6115 1.5159 -1.1975
H 3.2669 1.1897 0.5039
H 2.6785 2.6744 -0.2451
H 1.0140 0.4638 1.1723
H -1.5486 0.1175 2.1526
H -2.5249 1.1775 1.1011

Vibrational wavenumbers, cm⁻¹: 34, 68, 79, 89, 151, 170, 190, 220, 228, 235, 254, 294, 312, 341, 370, 373, 402, 422, 474, 561, 568, 626, 674, 738, 754, 789, 809, 831, 866, 878, 913, 943, 950, 960, 985, 1005, 1018, 1068, 1078, 1102, 1123, 1140, 1159, 1187, 1192, 1225, 1243, 1253, 1275, 1317, 1330, 1331, 1357, 1363, 1376, 1401, 1417, 1429, 1464, 1468, 1503, 1508, 1520, 1612, 1686, 2955, 3030, 3036, 3039, 3074, 3105, 3107, 3133, 3140, 3145, 3152, 3198, 3242
Zero-point energy: 6.017 eV
Entropy at 298.15 K (vibrations below 60 cm^-1 counted as 60): 496.4 J/(mol K)
Rotational constants (GHz): 0.712, 0.557, 0.443

C=C[C@H]1SC[C@@H](C)[C@@H]2OOC[C@]12[N+](=O)[O-], C9H13NO4S:

28
C=C[C@H]1SC[C@@H](C)[C@@H]2OOC[C@]12[N+](=O)[O-]
C 2.4921 -1.5582 -2.2000
C 2.2874 -0.9520 -1.0320
C 0.9201 -0.7714 -0.4480
S 0.8311 -1.7619 1.0745
C -0.7065 -1.1135 1.8041
C -1.6067 -0.4226 0.7870
C -2.9601 -0.0911 1.4048
C -0.9353 0.8434 0.2818
O -1.6438 1.2839 -0.8730
O -0.7225 2.2534 -1.4439
C 0.4595 1.4779 -1.5416
C 0.5153 0.6916 -0.2285
N 1.4868 1.3328 0.7411
O 2.5465 1.7357 0.2867
O 1.1750 1.3656 1.9196
H 3.4891 -1.6879 -2.5941
H 1.6687 -1.9456 -2.7859
H 3.1216 -0.5833 -0.4493
H 0.1880 -1.1552 -1.1610
H -0.4533 -0.4248 2.6089
H -1.2256 -1.9721 2.2265
H -1.7591 -1.0893 -0.0652
H -3.4697 -1.0009 1.7184
H -2.8328 0.5470 2.2802
H -3.5942 0.4312 0.6910
H -0.9629 1.6204 1.0478
H 1.2964 2.1579 -1.6649
H 0.3949 0.7889 -2.3849

Vibrational wavenumbers, cm⁻¹: 52, 72, 78, 104, 156, 161, 193, 222, 238, 250, 266, 313, 334, 344, 368, 386, 408, 447, 474, 529, 577, 633, 672, 738, 753, 780, 822, 859, 870, 885, 916, 935, 954, 970, 1002, 1013, 1016, 1064, 1078, 1096, 1101, 1147, 1154, 1184, 1201, 1237, 1239, 1254, 1279, 1313, 1322, 1333, 1355, 1361, 1376, 1395, 1417, 1422, 1463, 1486, 1495, 1506, 1510, 1602, 1687, 3039, 3045, 3054, 3061, 3065, 3071, 3115, 3122, 3131, 3146, 3164, 3183, 3243
Zero-point energy: 6.032 eV
Entropy at 298.15 K (vibrations below 60 cm^-1 counted as 60): 492.0 J/(mol K)
Rotational constants (GHz): 0.676, 0.559, 0.458

C=C[C@H](C[C@@H](C=C)[N+](=O)[O-])c1ccc(N)cc1, C13H16N2O2:

33
C=C[C@H](C[C@@H](C=C)[N+](=O)[O-])c1ccc(N)cc1
C -1.2088 1.5273 3.0850
C -0.4829 0.4788 2.6993
C 0.2949 0.3478 1.4172
C 0.2534 1.6215 0.5696
C 1.1194 1.5429 -0.6794
C 1.0459 2.7848 -1.5087
C 0.6352 2.7747 -2.7741
N 2.5579 1.3481 -0.2497
O 3.0389 2.1951 0.4875
O 3.1437 0.3596 -0.6616
C -0.1835 -0.8561 0.6285
C -1.5333 -1.0081 0.3087
C -1.9762 -2.0813 -0.4505
C -1.0747 -3.0451 -0.9092
N -1.5090 -4.0949 -1.7223
C 0.2753 -2.9011 -0.5910
C 0.7091 -1.8210 0.1681
H -1.2961 2.4233 2.4870
H -1.7358 1.5141 4.0276
H -0.4394 -0.3935 3.3424
H 1.3372 0.1564 1.6966
H 0.5736 2.4818 1.1583
H -0.7682 1.8067 0.2316
H 0.8909 0.6600 -1.2710
H 1.3260 3.7070 -1.0149
H 0.5595 3.6884 -3.3446
H 0.3605 1.8520 -3.2672
H -2.2520 -0.2815 0.6673
H -3.0276 -2.1777 -0.6901
H -2.4736 -4.3483 -1.5886
H -0.9140 -4.9060 -1.6994
H 0.9902 -3.6334 -0.9440
H 1.7637 -1.7224 0.3914

Vibrational wavenumbers, cm⁻¹: 26, 37, 44, 63, 71, 82, 108, 116, 176, 200, 216, 261, 276, 294, 326, 343, 396, 411, 418, 454, 490, 502, 547, 568, 623, 637, 651, 664, 698, 746, 779, 782, 833, 843, 848, 885, 934, 948, 955, 960, 972, 975, 998, 1009, 1019, 1028, 1034, 1091, 1104, 1145, 1157, 1171, 1201, 1216, 1232, 1276, 1295, 1306, 1313, 1326, 1330, 1348, 1360, 1371, 1392, 1406, 1456, 1465, 1472, 1481, 1557, 1608, 1633, 1656, 1674, 1689, 1694, 3013, 3050, 3103, 3126, 3148, 3150, 3159, 3164, 3170, 3177, 3180, 3187, 3242, 3246, 3566, 3668
Zero-point energy: 7.378 eV
Entropy at 298.15 K (vibrations below 60 cm^-1 counted as 60): 553.1 J/(mol K)
Rotational constants (GHz): 0.604, 0.319, 0.271

CC[C@H]1C[C@H]2NCS[C@H]2C1, C8H15NS:

25
CC[C@H]1C[C@H]2NCS[C@H]2C1
C 0.8623 -0.9567 2.9801
C 0.2390 0.2263 2.2516
C 0.6372 0.3107 0.7875
C 0.1925 -0.8718 -0.0700
C 0.3555 -0.3989 -1.5170
N -0.6376 -0.9757 -2.4191
C -1.7913 -0.1098 -2.4131
S -1.1655 1.6118 -2.5321
C 0.2088 1.1688 -1.4401
C 0.0028 1.4874 0.0450
H 0.6115 -0.9443 4.0396
H 0.5139 -1.9029 2.5673
H 1.9494 -0.9363 2.8938
H 0.5253 1.1549 2.7512
H -0.8517 0.1649 2.3120
H 1.7288 0.3986 0.7239
H -0.8659 -1.0736 0.1223
H 0.7414 -1.7928 0.1170
H 1.3459 -0.6621 -1.8864
H -0.2590 -0.9805 -3.3575
H -2.3381 -0.2248 -1.4785
H -2.4560 -0.3154 -3.2468
H 1.1017 1.6578 -1.8248
H 0.4170 2.4547 0.3269
H -1.0676 1.5098 0.2670

Vibrational wavenumbers, cm⁻¹: 63, 88, 110, 187, 229, 269, 288, 400, 425, 455, 459, 514, 564, 657, 706, 728, 784, 840, 855, 878, 915, 939, 959, 978, 1005, 1032, 1044, 1063, 1088, 1136, 1145, 1156, 1174, 1194, 1237, 1241, 1268, 1280, 1289, 1308, 1313, 1327, 1342, 1374, 1392, 1407, 1417, 1481, 1489, 1493, 1498, 1507, 1509, 1514, 2995, 3019, 3027, 3034, 3036, 3060, 3069, 3074, 3088, 3103, 3109, 3112, 3118, 3146, 3525
Zero-point energy: 6.108 eV
Entropy at 298.15 K (vibrations below 60 cm^-1 counted as 60): 407.8 J/(mol K)
Rotational constants (GHz): 2.525, 0.683, 0.603